A relaxed molecule: calculated positions (nm); atoms in the order of the SMILES, hydrogens last

**NC(=O)[C@@H]1CC[C@H](B(O)O)C1**

Bonds of each atom but hydrogen, with their lengths:
N1: C2 0.1354, H12 0.1004, H13 0.1001
C2: N1 0.1354, O3 0.1224, C4 0.1515
O3: C2 0.1224
C4: C2 0.1515, C5 0.1539, C11 0.1536, H14 0.1091
C5: C4 0.1539, C6 0.1526, H15 0.1090, H16 0.1093
C6: C5 0.1526, C7 0.1550, H17 0.1091, H18 0.1088
C7: C6 0.1550, B8 0.1590, C11 0.1558, H19 0.1093
B8: C7 0.1590, O9 0.1351, O10 0.1369
O9: B8 0.1351, H20 0.0969
O10: B8 0.1369, H21 0.0956
C11: C4 0.1536, C7 0.1558, H22 0.1089, H23 0.1089

C7 [C@H]: H19, B8, C11 anticlockwise seen from C6

atom,x (nm),y (nm),z (nm)
N1,-0.2312,-0.1394,-0.1643
C2,-0.1395,-0.1088,-0.0695
O3,-0.0754,-0.1965,-0.0130
C4,-0.1199,0.0391,-0.0433
C5,-0.0112,0.0938,-0.1376
C6,0.1187,0.0511,-0.0699
C7,0.0927,0.0720,0.0815
B8,0.1704,-0.0350,0.1698
O9,0.1363,-0.1657,0.1688
O10,0.2766,-0.0014,0.2494
C11,-0.0622,0.0645,0.0968
H12,-0.2447,-0.2358,-0.1888
H13,-0.2856,-0.0686,-0.2095
H14,-0.2152,0.0900,-0.0583
H15,-0.0210,0.0577,-0.2400
H16,-0.0188,0.2028,-0.1392
H17,0.1374,-0.0543,-0.0911
H18,0.2048,0.1074,-0.1052
H19,0.1245,0.1734,0.1071
H20,0.0620,-0.1842,0.1094
H21,0.2954,0.0923,0.2467
H22,-0.0936,-0.0135,0.1660
H23,-0.1008,0.1591,0.1346